Conformers, calculated (isolated molecules, atoms numbered as in the SMILES, hydrogens last, ±0.1 kcal/mol)

COOCCCO:

conformer	shape	energy above the lowest (kcal/mol)
1	C1-O2-O3-C4 -152°; O2-O3-C4-C5 74°; O3-C4-C5-C6 63°; C4-C5-C6-O7 -68°; C5-C6-O7-H17 49°; hydrogen bond O7-H···O3 2.08 Å	0.00
2	C1-O2-O3-C4 -123°; O2-O3-C4-C5 -175°; O3-C4-C5-C6 63°; C4-C5-C6-O7 -73°; C5-C6-O7-H17 51°; hydrogen bond O7-H···O3 2.05 Å	0.04
3	C1-O2-O3-C4 125°; O2-O3-C4-C5 68°; O3-C4-C5-C6 56°; C4-C5-C6-O7 -74°; C5-C6-O7-H17 49°; hydrogen bond O7-H···O3 2.11 Å	0.10
4	C1-O2-O3-C4 -123°; O2-O3-C4-C5 -82°; O3-C4-C5-C6 59°; C4-C5-C6-O7 55°; C5-C6-O7-H17 -78°; hydrogen bond O7-H···O2 2.16 Å	0.12
5	C1-O2-O3-C4 -120°; O2-O3-C4-C5 178°; O3-C4-C5-C6 -63°; C4-C5-C6-O7 74°; C5-C6-O7-H17 -48°; hydrogen bond O7-H···O3 2.05 Å	0.36

CC#CC[C@@](O)(NC(C)=O)OC:

conformer	shape	energy above the lowest (kcal/mol)
1	C3-C4-C5-O6 -172°; C4-C5-O6-H18 148°; C4-C5-N7-C8 -146°; C5-N7-C8-C9 -177°; C4-C5-O11-C12 176°; hydrogen bond O6-H···O10 1.75 Å	0.00
2	C3-C4-C5-O6 -178°; C4-C5-O6-H18 163°; C4-C5-N7-C8 -161°; C5-N7-C8-C9 -168°; C4-C5-O11-C12 60°; hydrogen bond O6-H···O10 1.82 Å	0.38
3	C3-C4-C5-O6 -176°; C4-C5-O6-H18 83°; C4-C5-N7-C8 -79°; C5-N7-C8-C9 167°; C4-C5-O11-C12 170°; hydrogen bond O6-H···O10 1.80 Å	0.61
4	C3-C4-C5-O6 -67°; C4-C5-O6-H18 96°; C4-C5-N7-C8 -96°; C5-N7-C8-C9 170°; C4-C5-O11-C12 170°; hydrogen bond O6-H···O10 1.74 Å	1.19
5	C3-C4-C5-O6 -68°; C4-C5-O6-H18 147°; C4-C5-N7-C8 -143°; C5-N7-C8-C9 179°; C4-C5-O11-C12 174°; hydrogen bond O6-H···O10 1.74 Å	1.53

CCc1nc2ccc(C)cc2[nH]1:

conformer	shape	energy above the lowest (kcal/mol)
1	C1-C2-C3-N4 88°	0.00
2	C1-C2-C3-N4 65°	0.07

N[C@@H](CC=O)c1ccc(Cl)cc1:

conformer	shape	energy above the lowest (kcal/mol)
1	H13-N1-C2-C3 68°; N1-C2-C3-C4 -65°; C2-C3-C4-O5 -2°; N1-C2-C6-C7 -39°	0.00
2	H13-N1-C2-C3 64°; N1-C2-C3-C4 -169°; C2-C3-C4-O5 13°; N1-C2-C6-C7 -41°	1.70
3	H13-N1-C2-C3 -180°; N1-C2-C3-C4 -164°; C2-C3-C4-O5 10°; N1-C2-C6-C7 -55°	2.43
4	H13-N1-C2-C3 60°; N1-C2-C3-C4 179°; C2-C3-C4-O5 103°; N1-C2-C6-C7 137°	2.45
5	H13-N1-C2-C3 -176°; N1-C2-C3-C4 -55°; C2-C3-C4-O5 137°; N1-C2-C6-C7 -54°	2.59

C#CCSCCc1ccccc1:

conformer	shape	energy above the lowest (kcal/mol)
1	C2-C3-S4-C5 55°; C3-S4-C5-C6 86°; S4-C5-C6-C7 -61°; C5-C6-C7-C8 -71°	0.00
2	C2-C3-S4-C5 51°; C3-S4-C5-C6 62°; S4-C5-C6-C7 179°; C5-C6-C7-C8 84°	0.54
3	C2-C3-S4-C5 53°; C3-S4-C5-C6 62°; S4-C5-C6-C7 59°; C5-C6-C7-C8 -111°	1.35

OCc1ncc(F)c2ccc(F)cc12:

conformer	shape	energy above the lowest (kcal/mol)
1	H15-O1-C2-C3 1°; O1-C2-C3-N4 -1°; hydrogen bond O1-H···N4 1.97 Å	0.00
2	H15-O1-C2-C3 -65°; O1-C2-C3-N4 117°	2.11
3	H15-O1-C2-C3 -169°; O1-C2-C3-N4 121°	3.47
4	H15-O1-C2-C3 179°; O1-C2-C3-N4 -1°	7.18